A relaxed molecule, calculated positions (bohr). Atoms in the order of the SMILES, hydrogens last

## O=C[C@@H]1CC[C@@H](Cl)C1=O

atom x y z
O1 2.399 -2.277 3.836
C2 3.119 -1.588 1.791
C3 1.881 0.528 0.296
C4 -0.449 1.641 1.572
C5 -2.650 0.088 0.491
C6 -1.942 -0.335 -2.253
Cl7 -2.522 2.451 -4.093
C8 0.929 -0.643 -2.176
O9 2.208 -1.709 -3.721
H10 4.729 -2.497 0.837
H11 3.361 1.887 -0.170
H12 -0.662 3.619 1.054
H13 -0.336 1.489 3.616
H14 -4.479 0.997 0.702
H15 -2.721 -1.753 1.425
H16 -2.864 -1.895 -3.210

C6 [C@@H]: H16, Cl7, C8 clockwise seen from C5